Vibrations, computed (gas phase, harmonic)

**CN(C)[C@@H](N)c1cnn[nH]1, C5H11N5**

Frequencies (harmonic, cm-1): 65, 106, 108, 211, 256, 264, 277, 317, 327, 392, 421, 496, 554, 645, 696, 741, 783, 828, 853, 944, 994, 1029, 1062, 1070, 1078, 1116, 1127, 1132, 1174, 1196, 1228, 1275, 1297, 1318, 1372, 1375, 1410, 1440, 1470, 1470, 1493, 1508, 1514, 1527, 1600, 1637, 2966, 2972, 3014, 3079, 3094, 3126, 3144, 3273, 3500, 3591, 3654
Zero-point energy: 470.2 kJ/mol
Entropy at 298.15 K (vibrations below 60 cm^-1 counted as 60): 403.0 J/(mol K)
Rotational constants (GHz): 2.271, 1.025, 0.904

**CN(C)[C@@H](N)c1ncnc(N(C=O)Cc2csnn2)c1S(C)(=O)=O, C12H17N7O3S2**

Frequencies (harmonic, cm-1): 15, 22, 40, 44, 65, 74, 99, 106, 127, 138, 157, 182, 197, 201, 220, 224, 235, 240, 252, 258, 266, 289, 294, 302, 328, 348, 364, 374, 386, 400, 431, 488, 518, 535, 541, 555, 565, 583, 618, 643, 660, 694, 728, 743, 772, 784, 819, 831, 850, 855, 875, 905, 911, 989, 993, 997, 1001, 1008, 1032, 1037, 1066, 1072, 1110, 1120, 1147, 1163, 1174, 1181, 1192, 1206, 1222, 1242, 1264, 1286, 1294, 1300, 1306, 1350, 1356, 1365, 1391, 1413, 1425, 1434, 1444, 1445, 1459, 1471, 1475, 1485, 1492, 1503, 1507, 1512, 1527, 1539, 1572, 1590, 1634, 1767, 2962, 2975, 3032, 3048, 3071, 3076, 3087, 3118, 3133, 3138, 3152, 3153, 3194, 3198, 3241, 3530, 3632
Zero-point energy: 822.1 kJ/mol
Entropy at 298.15 K (vibrations below 60 cm^-1 counted as 60): 671.2 J/(mol K)
Rotational constants (GHz): 0.470, 0.122, 0.112